# Electron affinities of radicals, calculated (gas phase, 298.15 K, from a machine-learned potential, ±0.6 kcal/mol)

radical: anion; electron affinity (kcal/mol)
Cc1cccc(S(=O)(=O)N[CH]S(C)(=O)=O)c1: Cc1cccc(S(=O)(=O)N[CH-]S(C)(=O)=O)c1; 54.3
[CH2]S(=O)(=O)CNS(=O)(=O)c1cccc(C)c1: [CH2-]S(=O)(=O)CNS(=O)(=O)c1cccc(C)c1; 65.0
Cc1cccc(S(=O)(=O)[N]CN(C)C)c1: Cc1cccc(S(=O)(=O)[N-]CN(C)C)c1; 75.0
Cc1cccc(S(=O)(=O)[N]CCO)c1: Cc1cccc(S(=O)(=O)[N-]CCO)c1; 77.3
Cc1cccc(S(=O)(=O)[N]CS(C)(=O)=O)c1: Cc1cccc(S(=O)(=O)[N-]CS(C)(=O)=O)c1; 89.2